Proton affinity by substituent, calculated (gas phase, 298.15 K, from a machine-learned potential, ±2 kJ/mol)

substituent: molecule, product, proton affinity (kJ/mol)
- phenoxy: C=NOC(=O)COc1ccccc1, C=NOC(=[OH+])COc1ccccc1, 851
- 2-furyl: C=NOC(=O)Cc1ccco1, C=NOC(=[OH+])Cc1ccco1, 858
- bromo: C=NOC(=O)CBr, C=NOC(=[OH+])CBr, 827
- isopropenyl: C=NOC(=O)CC(=C)C, C=NOC(=[OH+])CC(=C)C, 857
- cyanomethyl: C=NOC(=O)CCC#N, C=NOC(=[OH+])CCC#N, 823
- trimethylsilyl: C=NOC(=O)C[Si](C)(C)C, C=NOC(=[OH+])C[Si](C)(C)C, 890
- propargyl: C#CCCC(=O)ON=C, C#CCCC(=[OH+])ON=C, 851
- nitro: C=NOC(=O)C[N+](=O)[O-], C=NOC(=[OH+])C[N+](=O)[O-], 802
- formyl: C=NOC(=O)CC=O, C=NOC(=[OH+])CC=O, 851
- chloro: C=NOC(=O)CCl, C=NOC(=[OH+])CCl, 818
- fluoro: C=NOC(=O)CF, C=NOC(=[OH+])CF, 813
- 2-hydroxyethyl: C=NOC(=O)CCCO, C=NOC(=[OH+])CCCO, 900
- methoxymethyl: C=NOC(=O)CCOC, C=NOC(=[OH+])CCOC, 887
- trifluoromethyl: C=NOC(=O)CC(F)(F)F, C=NOC(=[OH+])CC(F)(F)F, 810
- isopropyl: C=NOC(=O)CC(C)C, C=NOC(=[OH+])CC(C)C, 863
- acetyl: C=NOC(=O)CC(C)=O, C=NOC(=[OH+])CC(C)=O, 874
- 4-methoxyphenyl: C=NOC(=O)Cc1ccc(OC)cc1, C=NOC(=[OH+])Cc1ccc(OC)cc1, 873
- carboxymethyl: C=NOC(=O)CCC(=O)O, C=NOC(=[OH+])CCC(=O)O, 881
- 4-(trifluoromethyl)phenyl: C=NOC(=O)Cc1ccc(C(F)(F)F)cc1, C=NOC(=[OH+])Cc1ccc(C(F)(F)F)cc1, 844
- acetoxy: C=NOC(=O)COC(C)=O, C=NOC(=[OH+])COC(C)=O, 849
- methoxy: C=NOC(=O)COC, C=NOC(=[OH+])COC, 856
- oxiranyl: C=NOC(=O)CC1CO1, C=NOC(=[OH+])CC1CO1, 868
- vinyl: C=CCC(=O)ON=C, C=CCC(=[OH+])ON=C, 852
- 4-pyridyl: C=NOC(=O)Cc1ccncc1, C=NOC(=[OH+])Cc1ccncc1, 842
- carboxy: C=NOC(=O)CC(=O)O, C=NOC(=[OH+])CC(=O)O, 860
- hydroxy: C=NOC(=O)CO, C=NOC(=[OH+])CO, 833
- propynyl: C=NOC(=O)CC#CC, C=NOC(=[OH+])CC#CC, 855
- benzyl: C=NOC(=O)CCc1ccccc1, C=NOC(=[OH+])CCc1ccccc1, 869
- ethynyl: C#CCC(=O)ON=C, C#CCC(=[OH+])ON=C, 836
- 4-fluorophenyl: C=NOC(=O)Cc1ccc(F)cc1, C=NOC(=[OH+])Cc1ccc(F)cc1, 855
- mercapto: C=NOC(=O)CS, C=NOC(=[OH+])CS, 842
- hydroxymethyl: C=NOC(=O)CCO, C=NOC(=[OH+])CCO, 867
- allyl: C=CCCC(=O)ON=C, C=CCCC(=[OH+])ON=C, 859
- 4-methylphenyl: C=NOC(=O)Cc1ccc(C)cc1, C=NOC(=[OH+])Cc1ccc(C)cc1, 869
- 4-chlorophenyl: C=NOC(=O)Cc1ccc(Cl)cc1, C=NOC(=[OH+])Cc1ccc(Cl)cc1, 853
- methylsulfonyl: C=NOC(=O)CS(C)(=O)=O, C=NOC(=[OH+])CS(C)(=O)=O, 833
- silyl: C=NOC(=O)C[SiH3], C=NOC(=[OH+])C[SiH3], 864
- methylthio: C=NOC(=O)CSC, C=NOC(=[OH+])CSC, 854
- 4-aminophenyl: C=NOC(=O)Cc1ccc(N)cc1, C=NOC(=[OH+])Cc1ccc(N)cc1, 880
- cyclopropyl: C=NOC(=O)CC1CC1, C=NOC(=[OH+])CC1CC1, 861